Calculated conformers (gas phase, atoms numbered as in the SMILES, hydrogens last, ±0.1 kcal/mol)

NS(=O)(=O)[C@H]1CO[C@@H](F)[C@H](O)C[C@H](NOC(=O)O)[C@@H]1Cl

conformer: shape | relative energy (kcal/mol)
1: H21-N1-S2-O3 -2°; N1-S2-C5-C6 -179°; C8-C10-O11-H28 56°; C12-C13-N14-O15 -177°; C13-N14-O15-C16 -96°; hydrogen bond N1-H···O17 2.17 Å | 0.00
2: H21-N1-S2-O3 -2°; N1-S2-C5-C6 177°; C8-C10-O11-H28 57°; C12-C13-N14-O15 177°; C13-N14-O15-C16 -87° | 2.35
3: H21-N1-S2-O3 -1°; N1-S2-C5-C6 179°; C8-C10-O11-H28 56°; C12-C13-N14-O15 176°; C13-N14-O15-C16 -71°; hydrogen bond N1-H···O17 2.12 Å | 3.44
4: H21-N1-S2-O3 17°; N1-S2-C5-C6 -98°; C8-C10-O11-H28 57°; C12-C13-N14-O15 59°; C13-N14-O15-C16 90° | 5.51
5: H21-N1-S2-O3 0°; N1-S2-C5-C6 61°; C8-C10-O11-H28 164°; C12-C13-N14-O15 61°; C13-N14-O15-C16 -122°; hydrogen bond N14-H···O17 2.03 Å | 6.66

NS(=O)(=O)[C@H]1COC(O)(O)N1

1: H12-N1-S2-O3 41°; N1-S2-C5-C6 -172°; O7-C8-O9-H17 53°; O7-C8-O10-H18 87°; hydrogen bond O9-H···O4 2.11 Å | 0.00
2: H12-N1-S2-O3 -17°; N1-S2-C5-C6 -179°; O7-C8-O9-H17 55°; O7-C8-O10-H18 84°; hydrogen bond O9-H···O4 2.20 Å | 0.03
3: H12-N1-S2-O3 1°; N1-S2-C5-C6 68°; O7-C8-O9-H17 48°; O7-C8-O10-H18 85°; hydrogen bond O9-H···O4 2.04 Å | 0.71
4: H12-N1-S2-O3 164°; N1-S2-C5-C6 -36°; O7-C8-O9-H17 -82°; O7-C8-O10-H18 -57°; hydrogen bond N1-H···O9 2.27 Å | 1.61
5: H12-N1-S2-O3 -155°; N1-S2-C5-C6 -135°; O7-C8-O9-H17 -54°; O7-C8-O10-H18 -59° | 3.76

19
NS(=O)(=O)[C@H]1COC(O)(O)N1 conformer 1, 0.00 kcal/mol
N -0.2172 0.8070 -2.6223
S -1.1111 0.7058 -1.2666
O -2.0032 1.8177 -1.2607
O -1.5895 -0.6400 -1.1952
C 0.0425 0.9221 0.0992
C -0.6425 0.6629 1.4379
O -0.4876 -0.7296 1.6167
C 0.6431 -1.1925 0.9104
O 0.2965 -2.3625 0.2816
O 1.7208 -1.4570 1.7266
N 1.0428 -0.1138 0.0118
H 0.0849 1.7453 -2.8370
H 0.5180 0.1144 -2.6583
H 0.4550 1.9236 0.0002
H -1.7033 0.9007 1.4471
H -0.1312 1.2204 2.2264
H -0.5011 -2.1722 -0.2304
H 1.6218 -2.3625 2.0339
H 1.9612 0.2101 0.2785

19
NS(=O)(=O)[C@H]1COC(O)(O)N1 conformer 2, 0.03 kcal/mol
N 1.9972 -1.1897 -1.4207
S 0.5097 -1.5010 -0.8133
O -0.1578 -2.3508 -1.7477
O 0.6235 -1.8642 0.5681
C -0.2615 0.1206 -0.8771
C -1.6779 0.0645 -0.3137
O -1.4845 0.2878 1.0678
C -0.3195 1.0575 1.2705
O 0.3294 0.5490 2.3703
O -0.5826 2.3881 1.5171
N 0.4395 0.9870 0.0322
H 2.2374 -1.8492 -2.1457
H 2.7009 -1.0955 -0.7040
H -0.2039 0.4423 -1.9132
H -2.2802 0.8582 -0.7615
H -2.1731 -0.8941 -0.4467
H 0.4672 -0.3905 2.1932
H -0.7633 2.4674 2.4580
H 0.5994 1.9128 -0.3335

19
NS(=O)(=O)[C@H]1COC(O)(O)N1 conformer 3, 0.71 kcal/mol
N -1.3762 -2.3372 -0.7476
S -1.4290 -0.7328 -0.4062
O -2.6305 -0.4632 0.3188
O -1.1208 -0.0200 -1.6134
C -0.0650 -0.5168 0.7581
C 1.2992 -0.7262 0.1192
O 1.6363 0.5441 -0.4026
C 0.9165 1.5540 0.2721
O 0.2776 2.3496 -0.6634
O 1.7274 2.3810 1.0096
N 0.0527 0.8394 1.1852
H -2.1963 -2.8166 -0.4054
H -1.2002 -2.5063 -1.7274
H -0.2794 -1.2075 1.5729
H 1.2982 -1.4505 -0.6912
H 2.0116 -1.0320 0.8872
H -0.1729 1.7552 -1.2786
H 2.0510 3.0555 0.4058
H -0.8002 1.3304 1.4070

19
NS(=O)(=O)[C@H]1COC(O)(O)N1 conformer 4, 1.61 kcal/mol
N -1.1295 -1.5082 -0.9540
S -1.7386 0.0028 -0.8511
O -3.0600 -0.1430 -0.3253
O -1.4994 0.7512 -2.0476
C -0.7255 0.8008 0.4185
C -0.3072 -0.1234 1.5534
O 1.0281 -0.5076 1.2352
C 1.5115 0.2299 0.1457
O 1.6395 -0.5513 -0.9986
O 2.7823 0.6985 0.4156
N 0.5452 1.2720 -0.0562
H -0.3108 -1.5732 -1.5433
H -1.8564 -2.1810 -1.1478
H -1.3710 1.6154 0.7467
H -0.9317 -1.0090 1.6257
H -0.3095 0.4137 2.5011
H 2.4752 -1.0223 -0.9270
H 2.7280 1.2237 1.2180
H 0.5297 1.6110 -1.0090

NS(=O)(=O)[C@H]1COC[C@H]2COCCC[C@H]21

1: H16-N1-S2-O3 130°; N1-S2-C5-C6 -47°; S2 on C5 equatorial; C10 on C9 equatorial; C14 on C15 axial | 0.00
2: H16-N1-S2-O3 4°; N1-S2-C5-C6 -172°; S2 on C5 equatorial; C10 on C9 equatorial; C14 on C15 axial | 0.22
3: H16-N1-S2-O3 -11°; N1-S2-C5-C6 71°; S2 on C5 equatorial; C10 on C9 equatorial; C14 on C15 axial | 2.31
4: H16-N1-S2-O3 -129°; N1-S2-C5-C6 -175°; S2 on C5 equatorial; C10 on C9 equatorial; C14 on C15 axial | 3.39
5: H16-N1-S2-O3 -120°; N1-S2-C5-C6 -49°; S2 on C5 equatorial; C10 on C9 equatorial; C14 on C15 axial | 3.42